## Geometry and vibrations of CC[C@@H]1C[N@@]1C1CC1, C7H13N (computed, isolated molecules, Å, at the energy minimum)

21
C7H13N
H -1.4774 0.8491 0.3778
C -1.1089 -1.2287 0.9505
H -0.1840 -2.0899 -3.0508
H 0.2780 2.7743 0.9528
H -2.0304 -1.5489 0.4797
C 0.8889 2.0075 1.4305
C 0.0198 0.8896 1.9896
N -0.0451 -0.7382 0.0718
C 0.3479 -1.6575 -2.2174
H 1.0715 -2.2981 -1.7380
C -0.7708 0.2145 0.9066
H 1.5824 0.1392 -1.8034
H 1.5745 1.6104 0.6828
H 1.4755 2.4857 2.2132
H -0.7780 -1.8283 1.7871
C -0.3855 -0.7096 -1.3226
H -0.6660 1.2820 2.7441
H -1.4261 -0.4984 -1.5605
H 0.6436 0.1394 2.4777
H 0.3335 0.3867 -3.1153
C 0.6565 -0.1806 -2.2561

Vibrational wavenumbers, cm⁻¹: 61, 113, 119, 180, 243, 284, 385, 400, 457, 498, 742, 771, 807, 814, 834, 897, 920, 957, 982, 1019, 1047, 1067, 1071, 1075, 1111, 1115, 1132, 1140, 1200, 1203, 1235, 1242, 1279, 1307, 1349, 1408, 1412, 1454, 1460, 1485, 1506, 1508, 1513, 1518, 3036, 3037, 3079, 3082, 3105, 3113, 3115, 3121, 3149, 3154, 3207, 3240, 3252
Zero-point energy: 118.7 kcal/mol
Entropy at 298.15 K (vibrations below 60 cm^-1 counted as 60): 380.4 J/(mol K)
Rotational constants (GHz): 3.596, 1.332, 1.056